# Electron affinities of radicals (computed, isolated molecules, 298.15 K, ±0.5 kcal/mol)

radical: anion; electron affinity (kcal/mol)
- CCCC=C[CH]C(C)=O: CCCC=C[CH-]C(C)=O; 39.8
- [CH2]C(=O)CC=CCCC: [CH2-]C(=O)CC=CCCC; 44.2